**Acidities (computed, gas phase, 298.15 K, ±0.6 kcal/mol)**

C=Cc1ccc2ccc(CO)cc2n1:

ion formed                atom  deprotonation enthalpy (kcal/mol)
C=Cc1ccc2ccc(C[O-])cc2n1  O     365.3

C=Cc1ccc2ccc(CO)nc2c1:

ion formed                atom  deprotonation enthalpy (kcal/mol)
C=Cc1ccc2ccc(C[O-])nc2c1  O     367.3

C=Cc1ccc2ccc(N)cc2n1:

ion formed                atom  deprotonation enthalpy (kcal/mol)
C=Cc1ccc2ccc([NH-])cc2n1  N     355.3

C=Cc1ccc2ccc(N)nc2c1:

ion formed                atom  deprotonation enthalpy (kcal/mol)
C=Cc1ccc2ccc([NH-])nc2c1  N     353.6

C=Cc1ccc2ccc(NC(C)=O)nc2c1:

ion formed                       atom  deprotonation enthalpy (kcal/mol)
C=Cc1ccc2ccc([N-]C(C)=O)nc2c1    N     346.6
C=Cc1ccc2ccc(NC([CH2-])=O)nc2c1  C     360.1

C=Cc1ccc2ccc(O)cc2n1:

ion formed               atom  deprotonation enthalpy (kcal/mol)
C=Cc1ccc2ccc([O-])cc2n1  O     339.8

C=Cc1ccc2ccc(O)nc2c1:

ion formed               atom  deprotonation enthalpy (kcal/mol)
C=Cc1ccc2ccc([O-])nc2c1  O     341.1